# Computed bonds broken and formed (gas phase, 298.15 K, bond dissociation enthalpies in kJ/mol, ±2 kJ/mol)

CC(C)c1cc(C(F)(F)F)[nH]n1 + F -> CC(C)F + FC(F)(F)c1ccn[nH]1; broken C-C in CC(C)c1cc(C(F)(F)F)[nH]n1 452.7, F-H in F 570.3; formed C-F in CC(C)F 482.4, C-H in FC(F)(F)c1ccn[nH]1 494.7; ΔH 1023.0 - 977.1 = 45.9 kJ/mol

N#CCC1CCC(CF)C1 + C -> CC1CCC(CF)C1 + CC#N; broken C-C in N#CCC1CCC(CF)C1 338.2, C-H in C 438.0; formed C-C in CC1CCC(CF)C1 362.1, C-H in CC#N 403.1; ΔH 776.2 - 765.2 = 11.0 kJ/mol

O=CCNS(=O)(=O)CS + CCl -> C + O=CCNS(=O)(=O)C(S)Cl; broken H-C in O=CCNS(=O)(=O)CS 387.2, C-Cl in CCl 349.7; formed H-C in C 438.0, C-Cl in O=CCNS(=O)(=O)C(S)Cl 292.1; ΔH 736.9 - 730.1 = 6.8 kJ/mol

N#Cc1csc(Br)n1 + OO -> N#CO + Oc1csc(Br)n1; broken C-C in N#Cc1csc(Br)n1 553.1, O-O in OO 209.5; formed C-O in N#CO 491.9, C-O in Oc1csc(Br)n1 483.1; ΔH 762.6 - 975.0 = -212.4 kJ/mol